## Reaction energies, calculated (gas phase, 298.15 K, from a machine-learned potential, ±0.7 kcal/mol)

reaction: type; reaction enthalpy (kcal/mol); Gibbs energy of reaction (kcal/mol)
O=S(=O)(O)OCCl + hydrogen chloride (Cl) = COS(=O)(=O)O + chlorine (ClCl): reverse of the chlorination of a saturated carbon; 27.5; 26.5
O=[N+]([O-])c1cc(Cl)cnc1-c1ccccc1 + water (O) = Clc1ccc(-c2ccccc2)nc1 + nitric acid (O[N+](=O)[O-]): reverse of the nitration of the aromatic ring with nitric acid; 22.3; 20.9